Bond dissociation enthalpies of CSc1cccnc1C(=O)OO (calculated, isolated molecules, 298.15 K, some bonds left out, ±0.02 eV)

bond: radicals formed | bond dissociation enthalpy (eV)
O-O: CSc1cccnc1C([O])=O + hydroxyl radical, [OH] | 1.694
C-S: methyl radical, [CH3] + O=C(OO)c1ncccc1[S] | 3.011
C-O: CSc1cccnc1[C]=O + [O]O | 3.462
C-S: C[S] + O=C(OO)c1[c]cccn1 | 3.679
C-H: [CH2]Sc1cccnc1C(=O)OO + hydrogen atom, [H] | 4.178
O-H: CSc1cccnc1C(=O)O[O] + hydrogen atom, [H] | 4.205
C-H: CSc1cc[c]nc1C(=O)OO + hydrogen atom, [H] | 4.709
C-H: CSc1c[c]cnc1C(=O)OO + hydrogen atom, [H] | 4.916
C-H: CSc1[c]ccnc1C(=O)OO + hydrogen atom, [H] | 4.917